**Enthalpies of isomers (computed, isolated molecules, 298.15 K, ±0.2 kcal/mol)**

C8H14BF2NO2S:

{"isomer": "N[C@]12CS[C@H]1CCC[C@@]2(B(O)O)C(F)F", "enthalpy_above_the_lowest_of_these_kcal_per_mol": 0.0}
{"isomer": "N[C@]12CS[C@H]1CCC[C@]2(B(O)O)C(F)F", "enthalpy_above_the_lowest_of_these_kcal_per_mol": 4.4}
{"isomer": "N[C@]12CS[C@@H]1CCC[C@@]2(B(O)O)C(F)F", "enthalpy_above_the_lowest_of_these_kcal_per_mol": 13.7}
{"isomer": "N[C@]12CS[C@@H]1CCC[C@]2(B(O)O)C(F)F", "enthalpy_above_the_lowest_of_these_kcal_per_mol": 14.6}

C9H17NO:

{"isomer": "CO/N=C/C1CCCCCC1", "enthalpy_above_the_lowest_of_these_kcal_per_mol": 0.0}
{"isomer": "CO/N=C\\C1CCCCCC1", "enthalpy_above_the_lowest_of_these_kcal_per_mol": 0.4}

C9H11BrO:

{"isomer": "C=C[C@H](Br)OC/C=C\\C#CC", "enthalpy_above_the_lowest_of_these_kcal_per_mol": 0.0}
{"isomer": "C=C[C@H](Br)OC/C=C/C#CC", "enthalpy_above_the_lowest_of_these_kcal_per_mol": 0.7}